# Enthalpies of homolysis, calculated (gas phase, 298.15 K, ±1.9 kJ/mol)

## c1cc2nn[nH]c2nn1

bond: radicals formed; enthalpy of homolysis (kJ/mol)
- C-H: [c]1cc2nn[nH]c2nn1 + [H] (hydrogen atom); 464
- N-H: c1cc2c(nn1)[N]N=N2 + [H] (hydrogen atom); 469
- C-H: [c]1cnnc2[nH]nnc12 + [H] (hydrogen atom); 475

## CN=C(C)C1CO1

- C-N: [CH3] (methyl radical) + CC(=[N])C1CO1; 309
- C-H: [CH2]N=C(C)C1CO1 + [H] (hydrogen atom); 361
- C-C: CN=[C]C1CO1 + [CH3] (methyl radical); 374
- C-H: [CH2]C(=NC)C1CO1 + [H] (hydrogen atom); 383
- C-C: C[C]=NC + [CH]1CO1; 389
- C-H: CN=C(C)[C]1CO1 + [H] (hydrogen atom); 404
- C-H: CN=C(C)C1[CH]O1 + [H] (hydrogen atom); 433